# Enthalpies of isomers, calculated (isolated molecules, 298.15 K)

## C4H5F (±0.6 kJ/mol)

isomer	relative enthalpy (kJ/mol)
C=C/C=C\F	0.0
C=C/C=C/F	1.3

## C13H14O (±1 kJ/mol)

isomer	relative enthalpy (kJ/mol)
Cc1ccc(/C=C/[C@H]2C[C@@H]2C=O)cc1	0.0
Cc1ccc(/C=C/[C@H]2C[C@H]2C=O)cc1	3.7
Cc1ccc(/C=C\[C@H]2C[C@@H]2C=O)cc1	6.5
Cc1ccc(/C=C\[C@H]2C[C@H]2C=O)cc1	13.0

## C9H20O3 (±2 kJ/mol)

isomer	relative enthalpy (kJ/mol)
CO[C@](O)(CCO)CC(C)(C)C	0.0
COCC[C@](O)(OC)C(C)(C)C	34.8
COC[C@](O)(CC(C)(C)C)OC	45.7

## C7H12NO3P (±2 kJ/mol)

isomer	relative enthalpy (kJ/mol)
CP(C)CC(=O)/C=C(\O)C(N)=O	0.0
CP(C)/C=N/C(=O)CCC(=O)O	33.6
C=C[C@H](O/C=C/P(C)C)[N+](=O)[O-]	460.8
C=C[C@H](O/C=C/[N+](=O)[O-])P(C)C	473.4

## C10H12O2 (±0.9 kJ/mol)

isomer	relative enthalpy (kJ/mol)
C#C[C@H](/C=C/CC(C)=O)OC=C	0.0
C#C[C@H](/C=C\CC(C)=O)OC=C	4.9

## C10H13BrO2S (±3 kJ/mol)

isomer	relative enthalpy (kJ/mol)
Cc1ccc([C@H](Br)CS(C)(=O)=O)cc1	0.0
CS(=O)(=O)CC[C@H](Br)c1ccccc1	5.4
Cc1ccc(C[C@H](Br)S(C)(=O)=O)cc1	12.7
CS(=O)(=O)[C@H](Br)CCc1ccccc1	16.7